# Calculated proton affinities (isolated molecules, 298.15 K, from a machine-learned potential, ±2 kJ/mol)

## O=Cc1nc(CO)cs1

ion formed	atom	proton affinity (kJ/mol)
O=Cc1[nH+]c(CO)cs1	N	897.7
OCc1csc(C=[OH+])n1	O	827.1

## Clc1cnc(-c2ccccc2)nc1

ion formed	atom	proton affinity (kJ/mol)
Clc1cnc(-c2ccccc2)[nH+]c1	N	900.1

## NC(CF)CS

ion formed	atom	proton affinity (kJ/mol)
[NH3+]C(CF)CS	N	906.2
NC(CF)C[SH2+]	S	802.7

## CC(=O)CNC(=O)CCO

ion formed	atom	proton affinity (kJ/mol)
CC(=O)CNC(=[OH+])CCO	O	917.5

## CCNC(=O)CC(N)=O

ion formed	atom	proton affinity (kJ/mol)
CCNC(=[OH+])CC(N)=O	O	930.0

## OCC1CC(Cl)CO1

ion formed	atom	proton affinity (kJ/mol)
OCC1CC(Cl)C[OH+]1	O	834.2
[OH2+]CC1CC(Cl)CO1	O	826.5

## CSc1nsc2c1C(C(=O)Nc1ccccc1)CCC2

ion formed	atom	proton affinity (kJ/mol)
CSc1[nH+]sc2c1C(C(=O)Nc1ccccc1)CCC2	N	917.9
CSc1nsc2c1C(C(=[OH+])Nc1ccccc1)CCC2	O	909.3
C[SH+]c1nsc2c1C(C(=O)Nc1ccccc1)CCC2	S	867.8